Proton affinities (computed, isolated molecules, 298.15 K, machine-learned potential, ±0.5 kcal/mol):

Fc1cnc(CN=Cc2nccc3c2cnc2ccccc23)cn1

ion formed: atom; proton affinity (kcal/mol)
- Fc1cnc(CN=Cc2[nH+]ccc3c2cnc2ccccc23)cn1: N; 231.1
- Fc1cnc(CN=Cc2nccc3c2c[nH+]c2ccccc23)cn1: N; 230.9
- Fc1cnc(C[NH+]=Cc2nccc3c2cnc2ccccc23)cn1: N; 230.1
- Fc1c[nH+]c(CN=Cc2nccc3c2cnc2ccccc23)cn1: N; 219.9
- Fc1cnc(CN=Cc2nccc3c2cnc2ccccc23)c[nH+]1: N; 208.0

Fc1cnc(Cl)cc1S

- Fc1c[nH+]c(Cl)cc1S: N; 213.6
- Fc1cnc(Cl)cc1[SH2+]: S; 172.4

Fc1cncc(F)c1Cl

- Fc1c[nH+]cc(F)c1Cl: N; 208.0